# Calculated reaction enthalpies from bond strengths (isolated molecules, 298.15 K, bond dissociation enthalpies in kJ/mol, ±2 kJ/mol)

CC(=O)CCSCCN + C -> CC + NCCSCCC=O
Broken: C-C in CC(=O)CCSCCN 356.8, C-H in C 438.0
Formed: C-C in CC 376.5, C-H in NCCSCCC=O 374.6
ΔH = 794.8 - 751.1 = 43.7 kJ/mol